Calculated bond dissociation enthalpies (gas phase, 298.15 K, from a machine-learned potential, ±1.9 kJ/mol)

NCC(N)CF:

bond: radicals formed | bond dissociation enthalpy (kJ/mol)
C-N: amino radical ([NH2]) + [CH2]C(N)CF | 362.0
C-C: [CH2]N + N[CH]CF | 315.2
C-N: NC[CH]CF + amino radical ([NH2]) | 369.0
C-C: N[CH]CN + [CH2]F | 353.6
C-F: [CH2]C(N)CN + fluorine atom ([F]) | 474.3
N-H: [NH]CC(N)CF + hydrogen atom ([H]) | 417.5
C-H: N[CH]C(N)CF + hydrogen atom ([H]) | 384.7
C-H: NC[C](N)CF + hydrogen atom ([H]) | 376.5
N-H: [NH]C(CN)CF + hydrogen atom ([H]) | 421.8
C-H: NCC(N)[CH]F + hydrogen atom ([H]) | 420.9

CCc1ccncc1OC:

C-C: methyl radical ([CH3]) + [CH2]c1ccncc1OC | 326.5
C-C: ethyl radical ([CH2]C) + COc1[c]ccnc1 | 429.4
C-O: CCc1[c]cncc1 + methoxy radical (C[O]) | 425.2
C-O: CCc1ccncc1[O] + methyl radical ([CH3]) | 267.4
C-H: [CH2]Cc1ccncc1OC + hydrogen atom ([H]) | 427.4
C-H: C[CH]c1ccncc1OC + hydrogen atom ([H]) | 366.8
C-H: CCc1[c]cncc1OC + hydrogen atom ([H]) | 471.4
C-H: CCc1c[c]ncc1OC + hydrogen atom ([H]) | 451.4
C-H: CCc1ccn[c]c1OC + hydrogen atom ([H]) | 440.8
C-H: [CH2]Oc1cnccc1CC + hydrogen atom ([H]) | 409.4